Geometry and vibrations (calculated, isolated molecules, Å, at the energy minimum)

O=C=C/C=C\[C@@H]1CO1, C6H6O2

Vibrational wavenumbers, cm⁻¹: 32, 103, 123, 212, 270, 345, 499, 521, 616, 668, 728, 740, 785, 881, 946, 976, 1044, 1075, 1106, 1127, 1167, 1180, 1268, 1288, 1331, 1425, 1479, 1525, 1695, 2176, 3113, 3128, 3162, 3181, 3213, 3221
Zero-point energy: 66.3 kcal/mol
Entropy at 298.15 K (vibrations below 60 cm^-1 counted as 60): 367.9 J/(mol K)
Rotational constants (GHz): 5.606, 1.014, 0.906

14
C6H6O2
O 2.644 3.082 -0.564
C 1.874 2.255 -0.297
C 0.995 1.317 0.006
C 1.270 -0.084 -0.267
C 0.472 -1.131 -0.007
C -0.884 -1.124 0.583
C -2.048 -0.593 -0.138
O -1.476 0.122 0.959
H 0.076 1.636 0.472
H 2.229 -0.300 -0.723
H 0.843 -2.117 -0.258
H -1.078 -1.921 1.293
H -3.031 -1.004 0.049
H -1.886 -0.137 -1.107

NCc1nc(NC(=O)n2cnc(S)c2[N+](=O)[O-])c(F)cc1C(N)=O, C11H10FN7O4S

Vibrational wavenumbers, cm⁻¹: 22, 27, 47, 54, 73, 77, 100, 111, 125, 137, 166, 187, 199, 218, 228, 255, 277, 293, 307, 322, 325, 340, 347, 366, 408, 440, 456, 463, 486, 499, 521, 525, 558, 603, 618, 639, 666, 682, 687, 716, 722, 749, 761, 764, 768, 804, 825, 841, 863, 900, 931, 934, 953, 1017, 1038, 1048, 1095, 1139, 1151, 1170, 1191, 1207, 1231, 1266, 1273, 1301, 1317, 1357, 1361, 1379, 1386, 1426, 1430, 1460, 1481, 1513, 1519, 1530, 1534, 1573, 1638, 1656, 1656, 1670, 1747, 1818, 2700, 3042, 3107, 3217, 3259, 3398, 3478, 3560, 3607, 3674
Zero-point energy: 147.3 kcal/mol
Entropy at 298.15 K (vibrations below 60 cm^-1 counted as 60): 636.2 J/(mol K)
Rotational constants (GHz): 0.313, 0.196, 0.142

34
C11H10FN7O4S
N 0.472 -1.817 -1.826
C 1.353 -1.003 -0.977
C 0.785 0.388 -0.848
N 0.088 0.577 0.283
C -0.472 1.745 0.526
N -1.266 1.931 1.661
C -1.867 1.014 2.476
O -2.554 1.304 3.412
N -1.724 -0.363 2.048
C -2.502 -0.961 1.120
N -2.079 -2.166 0.796
C -0.956 -2.375 1.546
S -0.092 -3.869 1.377
C -0.719 -1.262 2.326
N 0.371 -0.908 3.141
O 0.381 0.230 3.599
O 1.247 -1.751 3.328
C -0.287 2.828 -0.334
F -0.837 4.007 -0.006
C 0.426 2.669 -1.491
C 0.948 1.407 -1.789
C 1.648 1.297 -3.117
N 1.624 0.086 -3.709
O 2.168 2.283 -3.612
H -0.447 -1.872 -1.400
H 0.820 -2.768 -1.853
H 1.462 -1.401 0.034
H 2.336 -0.967 -1.443
H -1.474 2.885 1.914
H -3.377 -0.479 0.716
H 0.863 -3.534 2.255
H 0.582 3.490 -2.177
H 1.060 -0.676 -3.342
H 2.018 0.030 -4.631

O=C(NC1CC1)c1ccc2ncc3cncnc3c2n1, C14H11N5O

Vibrational wavenumbers, cm⁻¹: 29, 42, 66, 72, 88, 105, 162, 165, 239, 243, 282, 299, 365, 399, 405, 428, 439, 465, 514, 529, 552, 579, 611, 624, 638, 643, 742, 747, 761, 770, 804, 822, 840, 854, 866, 887, 908, 920, 930, 971, 993, 1016, 1018, 1026, 1057, 1077, 1084, 1113, 1127, 1131, 1150, 1193, 1199, 1211, 1223, 1250, 1265, 1297, 1308, 1332, 1360, 1406, 1409, 1427, 1440, 1462, 1469, 1502, 1514, 1539, 1567, 1603, 1626, 1637, 1651, 1747, 3148, 3152, 3159, 3159, 3164, 3194, 3207, 3228, 3242, 3258, 3589
Zero-point energy: 148.3 kcal/mol
Entropy at 298.15 K (vibrations below 60 cm^-1 counted as 60): 525.8 J/(mol K)
Rotational constants (GHz): 0.637, 0.207, 0.158

31
C14H11N5O
O 3.212 1.492 -0.635
C 2.078 1.053 -0.729
N 1.413 0.871 -1.888
C 1.978 1.225 -3.147
C 1.682 0.323 -4.306
C 3.061 0.355 -3.705
C 1.294 0.650 0.494
C 1.909 0.756 1.755
C 1.192 0.381 2.864
C -0.124 -0.088 2.701
N -0.827 -0.459 3.833
C -2.040 -0.886 3.670
C -2.687 -0.996 2.396
C -4.001 -1.462 2.231
N -4.571 -1.557 1.047
C -3.807 -1.177 -0.003
N -2.570 -0.724 0.016
C -1.997 -0.631 1.234
C -0.646 -0.151 1.394
N 0.062 0.215 0.309
H 0.456 0.561 -1.813
H 2.052 2.287 -3.337
H 1.528 0.781 -5.270
H 1.072 -0.545 -4.105
H 3.852 0.838 -4.257
H 3.362 -0.483 -3.097
H 2.921 1.126 1.807
H 1.600 0.434 3.863
H -2.589 -1.174 4.561
H -4.590 -1.760 3.092
H -4.277 -1.258 -0.974

N#CN(C(=O)[C@@H](Cl)C(=O)c1ncon1)c1ocnc1C=O, C10H4ClN5O5

Vibrational wavenumbers, cm⁻¹: 25, 27, 44, 55, 59, 75, 89, 109, 114, 131, 164, 175, 201, 212, 241, 241, 285, 336, 337, 407, 457, 500, 511, 534, 546, 592, 632, 664, 690, 694, 727, 762, 775, 822, 867, 869, 920, 922, 946, 950, 980, 986, 1017, 1087, 1122, 1129, 1140, 1174, 1207, 1257, 1268, 1296, 1325, 1348, 1372, 1386, 1429, 1513, 1551, 1582, 1663, 1759, 1805, 1819, 2304, 2997, 3106, 3285, 3291
Zero-point energy: 92.8 kcal/mol
Entropy at 298.15 K (vibrations below 60 cm^-1 counted as 60): 592.7 J/(mol K)
Rotational constants (GHz): 0.410, 0.256, 0.192

25
C10H4ClN5O5
N 1.104 2.921 -0.318
C 0.406 2.079 0.065
N -0.400 1.105 0.534
C 0.080 0.033 1.321
O -0.631 -0.900 1.563
C 1.492 0.176 1.866
Cl 1.375 0.737 3.530
C 2.206 -1.182 1.774
O 2.667 -1.767 2.710
C 2.277 -1.660 0.364
N 1.764 -0.879 -0.642
C 1.975 -1.619 -1.678
O 2.576 -2.777 -1.397
N 2.776 -2.802 -0.019
C -1.714 1.038 0.065
O -2.697 1.357 0.940
C -3.835 1.201 0.222
N -3.659 0.835 -0.999
C -2.281 0.716 -1.126
C -1.662 0.280 -2.385
O -0.469 0.140 -2.529
H 2.064 0.907 1.298
H 1.720 -1.416 -2.704
H -4.758 1.395 0.737
H -2.380 0.082 -3.194

O=S(=O)(Nc1ccccc1C(F)F)c1c[nH]cn1, C10H9F2N3O2S

Vibrational wavenumbers, cm⁻¹: 27, 36, 68, 77, 99, 107, 146, 165, 192, 241, 277, 311, 346, 359, 378, 427, 440, 508, 533, 554, 562, 569, 576, 634, 643, 657, 682, 707, 735, 774, 805, 847, 855, 866, 898, 933, 948, 967, 980, 1007, 1058, 1071, 1086, 1098, 1132, 1152, 1179, 1191, 1222, 1239, 1270, 1279, 1304, 1325, 1352, 1388, 1411, 1429, 1450, 1454, 1500, 1528, 1536, 1568, 1637, 1661, 3107, 3191, 3205, 3221, 3226, 3268, 3299, 3578, 3669
Zero-point energy: 121.8 kcal/mol
Entropy at 298.15 K (vibrations below 60 cm^-1 counted as 60): 521.5 J/(mol K)
Rotational constants (GHz): 0.507, 0.326, 0.306

27
C10H9F2N3O2S
O -1.259 -3.119 1.240
S -0.426 -2.361 0.374
O 0.320 -2.973 -0.674
N -1.411 -1.216 -0.264
C -0.893 -0.122 -1.005
C -0.170 -0.358 -2.171
C 0.328 0.714 -2.902
C 0.088 2.019 -2.490
C -0.640 2.254 -1.331
C -1.123 1.190 -0.576
C -1.863 1.429 0.707
F -3.135 0.922 0.615
F -1.988 2.754 0.958
C 0.744 -1.461 1.303
C 2.102 -1.545 1.179
N 2.586 -0.674 2.116
C 1.519 -0.106 2.743
N 0.382 -0.560 2.275
H -2.192 -1.021 0.346
H -0.008 -1.376 -2.490
H 0.890 0.524 -3.805
H 0.462 2.851 -3.069
H -0.829 3.263 -0.996
H -1.388 0.957 1.566
H 2.723 -2.129 0.527
H 3.553 -0.482 2.303
H 1.629 0.627 3.523